# Tautomers (computed, isolated molecules, 298.15 K, ±1.7 to 4 kJ/mol)

tautomer A: tautomer B | ΔH (A to B) (kJ/mol) | ΔG (A to B) (kJ/mol) | B at equilibrium (%)
N=CC(O)C(N=O)c1c(F)nc(Br)c2[nH]c(=S)n(B(O)O)c12: NCC(=O)C(=NO)c1c(F)nc(Br)c2nc(S)n(B(O)O)c12 | -76 | -75 | >99
NC=C(O)C(N=O)c1c(F)nc(Br)c2nc(S)n(B(O)O)c12: NCC(=O)C(=NO)c1c(F)nc(Br)c2nc(S)n(B(O)O)c12 | -111 | -107 | >99
NCC(O)=C(N=O)c1c(F)nc(Br)c2[nH]c(=S)n(B(O)O)c12: NCC(=O)C(=NO)c1c(F)nc(Br)c2nc(S)n(B(O)O)c12 | -22 | -20 | >99
NC=C(O)c1nnns1: NCC(=O)c1nnns1 | 6 | 2 | 30
N=CC(=O)C1N=NNS1: NCC(=O)c1nnns1 | -115 | -117 | >99
N=CC(=O)C1=NNNS1: NCC(=O)c1nnns1 | -134 | -137 | >99
N=CC(O)=C1N=NNS1: NCC(=O)c1nnns1 | -79 | -83 | >99
N=C(O)C1(CN)CCOCC1: NCC1(C(N)=O)CCOCC1 | -46 | -48 | >99